Computed geometry and vibrations (isolated molecules, Å, at the energy minimum):

COC/C=C\[C@@H](O)CO, C6H12O3

Harmonic vibrations (cm^-1): 36, 77, 106, 128, 176, 206, 230, 251, 320, 378, 432, 459, 501, 582, 659, 698, 754, 904, 927, 971, 995, 1009, 1037, 1079, 1119, 1141, 1150, 1187, 1216, 1226, 1240, 1274, 1295, 1336, 1382, 1407, 1424, 1441, 1467, 1483, 1500, 1509, 1513, 1529, 1696, 2987, 2996, 3004, 3030, 3042, 3065, 3105, 3146, 3170, 3190, 3732, 3804
Zero-point energy: 477 kJ/mol
Entropy at 298.15 K (vibrations below 60 cm^-1 counted as 60): 418.6 J/(mol K)
Rotational constants (GHz): 3.286, 0.865, 0.749

21
COC/C=C\[C@@H](O)CO
C 1.2648 2.7494 0.0538
O 1.1319 1.4007 0.4535
C 0.0334 1.2303 1.3441
C -0.0892 -0.2202 1.7027
C -0.3498 -1.1746 0.8051
C -0.5578 -0.9023 -0.6595
O 0.6895 -0.7718 -1.3384
C -1.2750 -2.0413 -1.3547
O -0.5158 -3.2310 -1.2945
H 0.3702 3.0914 -0.4739
H 1.4341 3.3961 0.9186
H 2.1208 2.8074 -0.6118
H 0.1961 1.8384 2.2380
H -0.8794 1.5943 0.8564
H 0.0866 -0.4942 2.7343
H -0.3666 -2.2125 1.1131
H -1.1470 0.0136 -0.7875
H 1.1776 -0.0878 -0.8626
H -1.4687 -1.7533 -2.3915
H -2.2264 -2.2417 -0.8644
H 0.3708 -2.9908 -1.5807

CCO[C@@H]1C[C@H](NC)S1, C6H13NOS

Harmonic vibrations (cm^-1): 37, 78, 122, 145, 170, 206, 246, 255, 324, 378, 404, 457, 486, 580, 642, 763, 817, 827, 857, 910, 973, 1035, 1045, 1063, 1121, 1133, 1149, 1162, 1190, 1194, 1196, 1248, 1288, 1309, 1315, 1351, 1365, 1407, 1441, 1457, 1475, 1494, 1498, 1509, 1511, 1529, 1533, 2986, 2998, 3038, 3051, 3052, 3070, 3083, 3106, 3131, 3134, 3136, 3138, 3515
Zero-point energy: 503 kJ/mol
Entropy at 298.15 K (vibrations below 60 cm^-1 counted as 60): 420.1 J/(mol K)
Rotational constants (GHz): 2.049, 0.868, 0.783

22
CCO[C@@H]1C[C@H](NC)S1
C 2.8067 1.6332 0.2305
C 1.6286 1.2574 1.0934
O 1.1512 -0.0098 0.6678
C 0.0288 -0.4283 1.3852
C -0.4993 -1.7275 0.7907
C -1.5980 -1.1104 -0.0770
N -1.2363 -0.9929 -1.4446
C -2.1787 -0.2094 -2.2248
S -1.5250 0.4776 0.9562
H 3.5947 0.8876 0.3124
H 3.2059 2.5973 0.5417
H 2.5041 1.7048 -0.8123
H 0.8222 1.9919 1.0002
H 1.9145 1.1983 2.1492
H 0.2287 -0.4157 2.4582
H 0.2505 -2.2780 0.2233
H -0.9201 -2.3677 1.5622
H -2.5837 -1.5617 0.0034
H -0.3055 -0.5980 -1.5100
H -2.3310 0.7958 -1.8133
H -3.1393 -0.7227 -2.2454
H -1.8189 -0.1217 -3.2468

C#Cc1nc(Cc2ccccc2)cs1, C12H9NS

Harmonic vibrations (cm^-1): 16, 36, 50, 126, 137, 195, 256, 278, 357, 389, 410, 468, 472, 524, 548, 582, 611, 629, 637, 676, 696, 710, 731, 750, 782, 841, 857, 879, 926, 943, 985, 986, 1005, 1019, 1050, 1098, 1138, 1165, 1174, 1189, 1200, 1228, 1325, 1336, 1355, 1368, 1470, 1482, 1488, 1533, 1551, 1634, 1653, 2172, 3055, 3108, 3168, 3181, 3189, 3198, 3208, 3253, 3461
Zero-point energy: 454 kJ/mol
Entropy at 298.15 K (vibrations below 60 cm^-1 counted as 60): 457.8 J/(mol K)
Rotational constants (GHz): 1.228, 0.344, 0.298

23
C#Cc1nc(Cc2ccccc2)cs1
C 3.1306 -2.5256 3.2311
C 2.0752 -2.1731 2.7654
C 0.8152 -1.8036 2.2241
N 0.5132 -0.6060 1.7941
C -0.7791 -0.5677 1.3368
C -1.3110 0.7117 0.7639
C -0.7144 1.0126 -0.5906
C 0.5854 1.5079 -0.6969
C 1.1453 1.7532 -1.9448
C 0.4136 1.5057 -3.1024
C -0.8819 1.0127 -3.0045
C -1.4403 0.7677 -1.7537
C -1.4595 -1.7496 1.4283
S -0.4618 -2.9615 2.1002
H 4.0650 -2.8197 3.6406
H -1.0795 1.5204 1.4580
H -2.3951 0.6436 0.6808
H 1.1592 1.6862 0.2023
H 2.1533 2.1374 -2.0139
H 0.8500 1.6980 -4.0722
H -1.4582 0.8195 -3.8983
H -2.4505 0.3845 -1.6817
H -2.4745 -1.9543 1.1334

OCCC#Cc1nnnc(O)c1NO, C7H8N4O3

Harmonic vibrations (cm^-1): 42, 56, 89, 121, 139, 170, 196, 220, 262, 279, 301, 336, 353, 389, 400, 477, 523, 542, 554, 592, 610, 648, 664, 679, 777, 813, 870, 882, 941, 974, 1031, 1069, 1077, 1101, 1135, 1164, 1208, 1254, 1268, 1311, 1316, 1351, 1382, 1440, 1456, 1472, 1478, 1524, 1529, 1597, 1631, 2314, 3035, 3055, 3085, 3105, 3557, 3647, 3768, 3852
Zero-point energy: 425 kJ/mol
Entropy at 298.15 K (vibrations below 60 cm^-1 counted as 60): 475.1 J/(mol K)
Rotational constants (GHz): 1.402, 0.414, 0.332

22
OCCC#Cc1nnnc(O)c1NO
O 2.2988 0.1914 -1.6734
C 2.7846 1.3380 -0.9787
C 1.6571 2.3549 -0.9168
C 0.4966 1.7831 -0.2451
C -0.4189 1.1840 0.2628
C -1.4023 0.3375 0.8499
N -2.3395 0.9193 1.6372
N -3.2255 0.1946 2.2585
N -3.2143 -1.1372 2.1568
C -2.3196 -1.7294 1.3985
O -2.3299 -3.0711 1.3325
C -1.3603 -1.0363 0.6561
N -0.4098 -1.7099 -0.0993
O -0.2293 -1.1637 -1.3936
H 3.0105 -0.4467 -1.7474
H 3.0945 1.0666 0.0319
H 3.6342 1.7693 -1.5104
H 2.0064 3.2450 -0.3934
H 1.3827 2.6513 -1.9299
H -3.0643 -3.3673 1.8847
H -0.6717 -2.6768 -0.2326
H 0.6199 -0.6964 -1.3485